**Computed conformers (gas phase, atoms numbered as in the SMILES, hydrogens last, ±0.1 kcal/mol)**

**O=C/C=C\n1nnnc1OC(F)(F)F**

conformer: shape, relative energy (kcal/mol)
1: O1-C2-C3-C4 179°; C3-C4-N5-N6 4°; N8-C9-O10-C11 1°; C9-O10-C11-F12 -61°, 0.00
2: O1-C2-C3-C4 -173°; C3-C4-N5-N6 -140°; N8-C9-O10-C11 -2°; C9-O10-C11-F12 -61°, 1.73

**C#Cc1cccc(S(=O)(=O)NCC(N)=O)c1**

1: C6-C7-S8-O9 -163°; C7-S8-N11-C12 60°; S8-N11-C12-C13 -94°; N11-C12-C13-N14 163°; C12-C13-N14-H24 -15°, 0.00
2: C6-C7-S8-O9 -155°; C7-S8-N11-C12 -63°; S8-N11-C12-C13 -146°; N11-C12-C13-N14 19°; C12-C13-N14-H24 6°, 0.96
3: C6-C7-S8-O9 -25°; C7-S8-N11-C12 63°; S8-N11-C12-C13 146°; N11-C12-C13-N14 -20°; C12-C13-N14-H24 -173°, 1.02
4: C6-C7-S8-O9 -169°; C7-S8-N11-C12 79°; S8-N11-C12-C13 94°; N11-C12-C13-N14 -40°; C12-C13-N14-H24 -174°; hydrogen bond N14-H···O9 2.04 Å, 1.12
5: C6-C7-S8-O9 -145°; C7-S8-N11-C12 -77°; S8-N11-C12-C13 -94°; N11-C12-C13-N14 38°; C12-C13-N14-H24 173°; hydrogen bond N14-H···O10 2.05 Å, 1.18

**N#Cc1ccc(C2CCC2)[nH]1**

1: C5-C6-C7-C8 -127°, 0.00
2: C5-C6-C7-C8 0°, 0.16
3: C5-C6-C7-C8 -53°, 0.33

**C=CO[C@H](/C=C/S)c1ccc(C)cc1**

1: C1-C2-O3-C4 -4°; C2-O3-C4-C5 -162°; O3-C4-C5-C6 -126°; C5-C6-S7-H21 -180°; O3-C4-C8-C9 -148°, 0.00
2: C1-C2-O3-C4 -3°; C2-O3-C4-C5 -165°; O3-C4-C5-C6 121°; C5-C6-S7-H21 0°; O3-C4-C8-C9 32°, 0.20
3: C1-C2-O3-C4 -3°; C2-O3-C4-C5 -165°; O3-C4-C5-C6 0°; C5-C6-S7-H21 -179°; O3-C4-C8-C9 -143°, 0.52
4: C1-C2-O3-C4 8°; C2-O3-C4-C5 -82°; O3-C4-C5-C6 -7°; C5-C6-S7-H21 2°; O3-C4-C8-C9 70°, 0.92
5: C1-C2-O3-C4 1°; C2-O3-C4-C5 -79°; O3-C4-C5-C6 -128°; C5-C6-S7-H21 -176°; O3-C4-C8-C9 39°, 1.25

**NCC=C=CCCN**

1: H9-N1-C2-C3 178°; N1-C2-C3-C4 -4°; C4-C5-C6-C7 -12°; C5-C6-C7-N8 -68°; C6-C7-N8-H19 58°, 0.00
2: H9-N1-C2-C3 66°; N1-C2-C3-C4 6°; C4-C5-C6-C7 -99°; C5-C6-C7-N8 69°; C6-C7-N8-H19 67°, 0.26
3: H9-N1-C2-C3 -56°; N1-C2-C3-C4 116°; C4-C5-C6-C7 -114°; C5-C6-C7-N8 66°; C6-C7-N8-H19 -59°, 1.55
4: H9-N1-C2-C3 -67°; N1-C2-C3-C4 123°; C4-C5-C6-C7 -109°; C5-C6-C7-N8 64°; C6-C7-N8-H19 62°, 1.55
5: H9-N1-C2-C3 -176°; N1-C2-C3-C4 -121°; C4-C5-C6-C7 1°; C5-C6-C7-N8 -178°; C6-C7-N8-H19 -67°, 2.21

**CC#C[C@H](CC=O)Cc1ccc(F)cc1**

1: C3-C4-C5-C6 171°; C4-C5-C6-O7 -7°; C3-C4-C8-C9 72°; C4-C8-C9-C10 -78°, 0.00
2: C3-C4-C5-C6 165°; C4-C5-C6-O7 -5°; C3-C4-C8-C9 -66°; C4-C8-C9-C10 -83°, 0.09
3: C3-C4-C5-C6 -60°; C4-C5-C6-O7 -114°; C3-C4-C8-C9 -172°; C4-C8-C9-C10 81°, 0.71
4: C3-C4-C5-C6 170°; C4-C5-C6-O7 119°; C3-C4-C8-C9 61°; C4-C8-C9-C10 -87°, 1.03
5: C3-C4-C5-C6 71°; C4-C5-C6-O7 12°; C3-C4-C8-C9 -61°; C4-C8-C9-C10 98°, 1.48